# Reaction enthalpies from bond strengths (computed, gas phase, 298.15 K, bond dissociation enthalpies in kJ/mol, from a machine-learned potential, ±2 kJ/mol)

O=C(O)C(O)C=CC(F)F + O -> O=C(O)C(O)C=CO + FCF: ΔH 39.8 kJ/mol
  broken: C-C in O=C(O)C(O)C=CC(F)F 441.7, O-H in O 496.4
  formed: C-O in O=C(O)C(O)C=CO 473.2, C-H in FCF 425.1